Electron affinities of radicals (calculated, isolated molecules, 298.15 K, machine-learned potential, ±2 kJ/mol)

| radical | anion | electron affinity (kJ/mol) |
| --- | --- | --- |
| [C]#CCN1C=CC=CC1 | [C-]#CCN1C=CC=CC1 | 307 |